Computed positions (Å), displacements from the relaxed shape (Å), forces (kcal/mol/Å, ±0.2) and work on the way back, half of force times distance (kcal/mol), distorted molecules. Atoms in the order of the SMILES, hydrogens last

# O=C(/C=C/CCO)CCl

atom x y z dx dy dz Fx Fy Fz work
O1 -1.597 0.675 2.086 -0.011 -0.002 0.022 -5.7 -2.1 -2.1 0.0
C2 -0.438 0.869 1.799 -0.018 -0.006 0.005 8.7 -3.0 -17.6 0.1
C3 0.175 0.605 0.470 0.010 0.012 0.008 -31.7 -4.6 7.3 0.2
C4 -0.602 0.205 -0.534 0.008 0.004 0.021 -37.1 -16.2 -10.4 0.3
C5 -0.131 -0.179 -1.907 -0.023 -0.033 0.009 16.9 26.2 17.4 0.5
C6 -0.243 -1.645 -2.149 -0.026 0.003 0.020 40.0 -10.9 -29.6 0.8
O7 0.651 -2.403 -1.342 0.017 -0.007 -0.020 -14.4 8.1 11.9 0.3
C8 0.503 1.369 2.828 -0.013 -0.027 -0.040 -0.3 27.8 52.3 1.4
Cl9 1.450 2.806 2.293 0.015 -0.003 0.001 -5.0 -7.0 -1.6 0.0
H10 1.217 0.745 0.365 -0.012 0.007 0.035 20.2 3.6 -3.6 0.2
H11 -1.716 0.045 -0.346 -0.043 -0.048 0.018 35.8 8.7 -1.4 1.0
H12 0.910 0.138 -2.038 -0.022 -0.019 -0.008 -2.2 -3.3 1.1 -0.1
H13 -0.702 0.364 -2.643 0.002 -0.009 0.027 -9.5 3.1 -8.0 0.1
H14 -1.245 -1.962 -2.068 0.012 0.009 -0.007 -29.8 -13.4 7.2 0.3
H15 0.088 -1.850 -3.179 -0.013 0.024 0.006 -5.5 1.0 6.6 -0.1
H16 0.394 -2.189 -0.434 0.001 0.015 -0.021 7.2 -6.1 -2.9 0.0
H17 1.237 0.631 3.148 -0.002 0.001 0.007 -2.9 -2.2 -4.7 0.0
H18 -0.091 1.701 3.725 -0.026 0.007 -0.008 15.4 -9.5 -22.0 0.1

Sum of the work: 5.3 kcal/mol. Energy above the relaxed shape: 5.3 kcal/mol

# CC(=O)OCO/C=C\C1CC1

atom x y z dx dy dz Fx Fy Fz work
C1 -1.906 -3.421 -0.935 0.007 -0.038 -0.015 -13.4 79.0 43.2 1.9
C2 -0.623 -2.874 -0.190 0.041 0.042 0.049 -19.8 -42.6 -33.2 2.1
O3 0.499 -3.170 -0.584 0.039 -0.040 0.027 -31.8 26.1 28.9 0.8
O4 -0.992 -2.152 0.923 -0.020 0.059 0.047 23.1 -27.9 -32.7 1.8
C5 0.121 -1.638 1.657 0.007 0.024 0.035 -19.1 -1.2 34.3 -0.5
O6 0.251 -0.304 1.351 -0.059 0.019 0.032 50.0 14.1 -38.4 2.0
C7 1.090 -0.034 0.157 0.056 0.043 -0.016 -42.5 -62.8 42.8 2.9
C8 1.041 1.140 -0.401 -0.053 -0.007 -0.054 32.1 36.3 -7.3 0.8
C9 0.410 2.300 0.250 0.009 -0.028 0.061 -11.5 48.8 -41.8 2.0
C10 -0.142 3.386 -0.748 -0.023 0.017 0.024 0.6 1.5 -25.0 0.3
C11 1.081 3.692 0.084 0.011 0.015 -0.003 -69.2 -72.1 -26.0 0.9
H12 -1.692 -3.940 -1.826 -0.039 0.012 -0.022 13.4 -10.0 -20.8 0.1
H13 -2.487 -4.051 -0.252 0.007 -0.056 -0.018 3.7 6.2 -2.8 0.1
H14 -2.536 -2.451 -1.159 -0.016 0.071 0.031 22.8 -46.8 7.4 1.7
H15 -0.198 -1.724 2.727 0.000 -0.020 0.069 6.8 6.8 -21.5 0.8
H16 0.993 -2.277 1.506 -0.017 -0.023 0.069 1.3 8.3 -7.6 0.4
H17 1.533 -0.924 -0.295 -0.012 0.007 -0.045 -1.1 5.9 9.3 0.2
H18 1.743 1.254 -1.271 0.037 -0.018 -0.041 -24.1 4.8 19.1 0.9
H19 -0.210 2.173 1.123 -0.017 0.021 0.050 4.8 -7.5 0.0 0.1
H20 0.075 3.220 -1.870 0.023 0.026 -0.046 -14.2 2.4 46.7 1.2
H21 -1.131 3.920 -0.528 -0.074 0.074 0.007 40.0 -21.1 -5.8 2.3
H22 2.019 3.708 -0.285 -0.020 0.000 0.105 62.5 -2.1 -39.1 2.7
H23 0.968 4.343 0.827 0.024 -0.021 -0.081 -14.8 54.0 70.4 3.6

Sum of the work: 28.9 kcal/mol. Energy above the relaxed shape: 29.6 kcal/mol

# O=C(Br)C(=O)c1ccco1

atom x y z dx dy dz Fx Fy Fz work
O1 -1.630 2.133 0.082 -0.008 0.008 -0.045 -25.7 -45.6 45.4 1.1
C2 -2.069 1.154 0.663 0.050 0.033 0.148 28.1 8.6 -65.1 4.0
Br3 -4.022 0.991 1.120 -0.095 -0.063 -0.049 31.0 2.6 1.0 1.6
C4 -1.263 -0.268 0.583 0.157 -0.008 0.020 -95.5 -103.0 52.7 6.6
O5 -1.958 -1.321 1.096 0.052 -0.097 0.112 95.9 132.9 -66.9 7.7
C6 0.183 -0.439 -0.145 0.231 -0.143 -0.225 -364.6 160.9 135.7 68.9
C7 0.825 0.676 -0.408 0.010 0.043 0.030 20.8 -65.1 -13.9 1.5
C8 1.907 -0.041 -0.700 -0.117 0.021 0.013 230.9 -55.2 -80.1 14.6
C9 1.742 -1.401 -0.412 -0.061 -0.049 -0.070 130.2 -67.4 2.4 2.4
O10 0.486 -1.591 0.157 -0.071 -0.075 0.016 117.2 -77.9 -48.9 1.6
H11 0.823 1.651 -0.567 0.223 -0.021 0.030 -34.5 89.9 -6.5 4.9
H12 3.011 0.407 -1.291 0.080 0.068 -0.164 -80.5 -37.5 48.3 8.5
H13 2.539 -2.304 -0.379 0.122 -0.070 -0.019 -53.3 56.7 -4.0 5.2

Sum of the work: 128.5 kcal/mol. Energy above the relaxed shape: 139.3 kcal/mol

# CS(=O)(=O)CC(=O)C(=O)C[N+](=O)[O-]

atom x y z dx dy dz Fx Fy Fz work
C1 -0.446 1.490 -2.571 0.000 0.000 0.000 -0.8 8.3 5.5 0.0
S2 1.045 0.814 -1.917 0.000 0.000 0.000 42.8 83.4 114.1 0.0
O3 1.928 0.516 -3.000 0.000 0.000 0.000 7.1 1.8 -2.7 0.0
O4 1.562 1.805 -0.608 0.086 0.165 0.218 -54.7 -97.2 -123.3 23.8
C5 0.520 -0.741 -1.197 0.000 0.000 0.000 2.8 2.9 5.1 0.0
C6 -0.198 -0.449 0.092 0.000 0.000 0.000 -1.7 3.5 5.5 0.0
O7 -1.347 -0.079 0.150 0.000 0.000 0.000 1.0 -1.4 -2.2 0.0
C8 0.624 -0.562 1.378 0.000 0.000 0.000 1.9 -0.1 -0.3 0.0
O9 1.784 -0.878 1.355 0.000 0.000 0.000 -0.8 -1.0 -0.4 0.0
C10 -0.113 -0.214 2.653 0.000 0.000 0.000 -0.6 0.6 0.2 0.0
N11 -1.211 -1.201 2.875 0.000 0.000 0.000 -0.2 0.6 0.5 0.0
O12 -2.093 -0.892 3.650 0.000 0.000 0.000 0.7 -0.5 -0.6 0.0
O13 -1.116 -2.265 2.278 0.000 0.000 0.000 -0.3 -0.1 0.0 0.0
H14 -0.181 2.485 -2.923 0.000 0.000 0.000 -0.4 -0.4 0.5 0.0
H15 -0.782 0.869 -3.396 0.000 0.000 0.000 2.0 -2.6 -0.3 0.0
H16 -1.191 1.545 -1.782 0.000 0.000 0.000 0.5 0.0 0.4 0.0
H17 -0.129 -1.254 -1.902 0.000 0.000 0.000 -0.2 1.7 -1.8 0.0
H18 1.443 -1.292 -1.031 0.000 0.000 0.000 0.6 0.3 0.3 0.0
H19 0.561 -0.298 3.501 0.000 0.000 0.000 -0.1 0.0 -0.4 0.0
H20 -0.572 0.769 2.616 0.000 0.000 0.000 0.3 -0.1 -0.1 0.0

Sum of the work: 23.8 kcal/mol. Energy above the relaxed shape: 33.0 kcal/mol

# C=C(C)[C@@H]1CCC=C[C@H]1C(C)C

atom x y z dx dy dz Fx Fy Fz work
C1 -2.212 0.157 -2.035 -0.167 0.021 0.068 43.9 98.6 -55.1 4.5
C2 -1.415 -0.543 -1.262 -0.012 0.085 -0.048 -72.9 -119.8 -7.8 4.5
C3 -1.987 -1.895 -0.675 0.097 -0.101 -0.119 -53.8 97.1 74.0 11.9
C4 -0.063 -0.407 -0.936 -0.098 -0.052 -0.080 118.8 33.8 36.5 8.2
C5 1.023 -1.670 -1.312 0.059 -0.183 -0.008 8.8 76.2 71.9 7.0
C6 2.554 -0.982 -1.227 0.136 0.066 -0.037 -68.8 -58.6 17.1 6.9
C7 2.583 -0.415 0.131 -0.100 -0.019 -0.004 146.0 45.8 4.9 7.7
C8 1.658 -0.067 0.969 -0.053 -0.077 0.013 -65.5 39.5 65.9 -0.6
C9 0.092 -0.193 0.635 -0.149 -0.098 -0.010 115.0 160.1 -120.9 15.8
C10 -0.554 1.119 1.085 0.001 -0.006 -0.065 -74.5 -67.5 27.4 0.7
C11 -0.758 0.939 2.747 -0.167 -0.234 0.072 161.8 443.9 -215.4 73.2
C12 -0.105 2.336 0.391 -0.067 -0.108 -0.198 75.5 88.1 343.7 41.3
H13 -1.655 1.140 -2.517 -0.099 0.160 0.055 -38.8 -52.6 26.4 1.6
H14 -3.226 0.003 -2.385 -0.156 0.068 -0.001 4.6 -8.1 11.4 0.6
H15 -2.992 -2.117 -1.040 0.093 -0.182 -0.080 2.2 5.1 -1.4 0.3
H16 -1.433 -2.771 -0.731 0.087 -0.055 -0.027 33.9 -27.0 0.2 -2.2
H17 -2.162 -1.515 0.524 0.010 0.127 0.002 10.2 -39.6 -68.4 2.5
H18 0.323 0.599 -1.397 -0.019 0.055 0.002 -5.3 -44.3 13.0 1.2
H19 0.820 -1.854 -2.292 0.088 -0.076 0.038 -13.7 -32.7 -58.9 0.5
H20 0.849 -2.503 -0.531 0.047 -0.140 0.138 12.3 28.3 -36.6 4.2
H21 2.679 -0.212 -1.997 0.017 0.137 0.000 1.9 -10.5 1.7 0.7
H22 3.311 -1.813 -1.251 0.225 0.089 0.068 -15.1 21.9 -11.2 1.1
H23 3.775 -0.040 0.406 0.058 0.220 -0.026 -75.7 -27.8 -8.3 5.1
H24 1.879 0.468 2.044 -0.110 0.023 0.134 -6.3 -36.0 -68.1 4.6
H25 -0.146 -0.891 1.206 0.005 0.072 0.016 -69.3 -147.7 100.9 4.7
H26 -1.581 1.139 0.819 0.001 0.150 0.020 -30.7 -21.4 -18.9 1.8
H27 -1.273 1.874 3.156 -0.026 -0.099 0.139 -1.6 -34.3 -16.6 -0.6
H28 0.309 1.408 2.837 -0.089 0.047 -0.257 -28.3 -37.6 34.3 4.0
H29 -0.958 0.224 3.173 0.001 -0.010 0.081 -78.3 -315.7 161.3 -8.1
H30 1.110 2.542 0.875 0.108 -0.066 0.000 -73.5 -4.6 -40.7 3.8
H31 -0.100 2.503 -0.507 -0.005 0.029 -0.009 -5.3 20.6 -222.9 -1.3
H32 -0.747 3.401 0.950 -0.120 0.125 -0.024 42.2 -73.1 -39.5 6.6

Sum of the work: 212.4 kcal/mol. Energy above the relaxed shape: 215.3 kcal/mol